Deprotonation enthalpies, computed (isolated molecules, 298.15 K, ±0.5 kcal/mol)

C#CCN(C)C(=O)CCN

ion formed: atom | deprotonation enthalpy (kcal/mol)
C#CCN(C)C(=O)[CH-]CN: C | 367.2
[C-]#CCN(C)C(=O)CCN: C | 367.3
C#CCN(C)C(=O)CC[NH-]: N | 383.3

C#CCN(C)C(=O)CCO

C#CCN(C)C(=O)[CH-]CO: C | 364.2
[C-]#CCN(C)C(=O)CCO: C | 365.4
C#CCN(C)C(=O)CC[O-]: O | 365.5

C#CCN(C)C(=O)CN

[C-]#CCN(C)C(=O)CN: C | 366.6
C#CCN(C)C(=O)[CH-]N: C | 370.8
C#CCN(C)C(=O)C[NH-]: N | 381.4

C#CCN(C)C(=O)CN(C)C

[C-]#CCN(C)C(=O)CN(C)C: C | 370.1
C#CCN(C)C(=O)[CH-]N(C)C: C | 370.9

C#CCN(C)C(=O)CO

C#CCN(C)C(=O)C[O-]: O | 363.3
[C-]#CCN(C)C(=O)CO: C | 365.8
C#CCN(C)C(=O)[CH-]O: C | 368.5

C#CCN(C)C(=O)COC

[C-]#CCN(C)C(=O)COC: C | 368.2
C#CCN(C)C(=O)[CH-]OC: C | 371.3